Tautomers, computed (isolated molecules, 298.15 K, ±0.4 kcal/mol)

{"tautomer_a": "CC(=O)COC[N+](=O)[O-]", "tautomer_b": "CC(O)=COC[N+](=O)[O-]", "delta_h_a_to_b_kcal_per_mol": 6.4, "delta_g_a_to_b_kcal_per_mol": 7.4}
{"tautomer_a": "CC(=O)COC[N+](=O)[O-]", "tautomer_b": "CC(=O)COC=[N+]([O-])O", "delta_h_a_to_b_kcal_per_mol": 13.1, "delta_g_a_to_b_kcal_per_mol": 13.3}
{"tautomer_a": "CC(=O)COC[N+](=O)[O-]", "tautomer_b": "CC(O)=COC=[N+]([O-])O", "delta_h_a_to_b_kcal_per_mol": 23.4, "delta_g_a_to_b_kcal_per_mol": 23.7}
{"tautomer_a": "CC(=O)COC[N+](=O)[O-]", "tautomer_b": "C=C(O)COC=[N+]([O-])O", "delta_h_a_to_b_kcal_per_mol": 24.2, "delta_g_a_to_b_kcal_per_mol": 25.2}